Reaction thermochemistry, computed (gas phase, 298.15 K, from a machine-learned potential, ±0.7 kcal/mol)

reaction                                                    type                                                            ΔH (kcal/mol)
CC(C)N1CCC(Cl)(CO)CC1=O + Cl -> CC(C)N1CCC(CO)CC1=O + ClCl  reverse of the chlorination of a saturated carbon               34.1
CC(C)N1CCC(C=O)CC1=O + [H][H] -> CC(C)N1CCC(CO)CC1=O        reverse of the loss of hydrogen from the alcohol                -18.1
CCC(C)CSSCC(C)=O -> CC(=O)CSSCC1CCC1 + [H][H]               reverse of the opening of the four-membered ring with hydrogen  33.3
CN=C(C)CSSCC1CCC1 + O -> CC(=O)CSSCC1CCC1 + CN              reverse of the imine formation with methylamine                 1.1
COC(=O)N1CCN(CN)CC1 + O -> NCN1CCN(C(=O)O)CC1 + CO          reverse of the esterification with methanol                     4.0
NC(Cl)N1CCN(C(=O)O)CC1 + Cl -> NCN1CCN(C(=O)O)CC1 + ClCl    reverse of the chlorination of a saturated carbon               36.6
FN1CCN(Br)CC1Cl + Cl -> FN1CCN(Br)CC1 + ClCl                reverse of the chlorination of a saturated carbon               28.0
FN1CCN(Br)C(Cl)C1 + Cl -> FN1CCN(Br)CC1 + ClCl              reverse of the chlorination of a saturated carbon               28.6